Conformers, calculated (isolated molecules, atoms numbered as in the SMILES, hydrogens last, ±0.4 kJ/mol)

CC(=O)Nc1nc(CNC(=O)Nc2nnc[nH]2)c(C(F)(F)F)o1:

conformer: shape | energy above the lowest (kJ/mol)
1: C1-C2-N4-C5 180°; C2-N4-C5-N6 -173°; N6-C7-C8-N9 -73°; C7-C8-N9-C10 85°; C8-N9-C10-O11 159°; hydrogen bond N12-H···N6 1.90 Å; hydrogen bond N17-H···O11 2.05 Å | 0.0
2: C1-C2-N4-C5 0°; C2-N4-C5-N6 179°; N6-C7-C8-N9 -61°; C7-C8-N9-C10 -73°; C8-N9-C10-O11 -13°; hydrogen bond N17-H···O11 2.06 Å | 3.3
3: C1-C2-N4-C5 0°; C2-N4-C5-N6 177°; N6-C7-C8-N9 -59°; C7-C8-N9-C10 -75°; C8-N9-C10-O11 -12°; hydrogen bond N17-H···O11 2.07 Å | 3.3
4: C1-C2-N4-C5 0°; C2-N4-C5-N6 -178°; N6-C7-C8-N9 -57°; C7-C8-N9-C10 -75°; C8-N9-C10-O11 -13°; hydrogen bond N17-H···O11 2.07 Å | 3.4
5: C1-C2-N4-C5 1°; C2-N4-C5-N6 0°; N6-C7-C8-N9 -42°; C7-C8-N9-C10 -169°; C8-N9-C10-O11 10°; hydrogen bond N17-H···O11 2.07 Å | 3.7

C(=N/[C@]12Nc3ncsc3[C@H]1CCS2)/N1CCCCC1:

1: C1-N2-C3-N4 -69°; N2-C1-N14-C15 10° | 0.0
2: C1-N2-C3-N4 -72°; N2-C1-N14-C15 6° | 0.8
3: C1-N2-C3-N4 -37°; N2-C1-N14-C15 -44° | 7.5

C(=N/[C@]12Nc3ncsc3[C@@H]1CCS2)/N1CCCCC1:

1: C1-N2-C3-N4 -52°; N2-C1-N14-C15 -34° | 0.0
2: C1-N2-C3-N4 -51°; N2-C1-N14-C15 179° | 1.5
3: C1-N2-C3-N4 -64°; N2-C1-N14-C15 -178° | 1.8

C(=N\[C@]12Nc3ncsc3[C@@H]1CCS2)/N1CCCCC1:

1: C1-N2-C3-N4 -116°; N2-C1-N14-C15 10° | 0.0
2: C1-N2-C3-N4 -127°; N2-C1-N14-C15 -160° | 0.2
3: C1-N2-C3-N4 -113°; N2-C1-N14-C15 162° | 0.5

Fc1ccc(/C=C/c2cccc(C3CC3)c2)cc1:

1: C4-C5-C6-C7 -1°; C6-C7-C8-C9 178°; C11-C12-C13-C14 34° | 0.0
2: C4-C5-C6-C7 178°; C6-C7-C8-C9 -178°; C11-C12-C13-C14 -141° | 0.1
3: C4-C5-C6-C7 11°; C6-C7-C8-C9 -163°; C11-C12-C13-C14 -126° | 4.1
4: C4-C5-C6-C7 -167°; C6-C7-C8-C9 10°; C11-C12-C13-C14 -119° | 4.1
5: C4-C5-C6-C7 -168°; C6-C7-C8-C9 11°; C11-C12-C13-C14 134° | 4.1